Reaction enthalpies from bond strengths (calculated, isolated molecules, 298.15 K, bond dissociation enthalpies in kcal/mol, from a machine-learned potential, ±0.6 kcal/mol):

CCc1cc2ccc([N+](=O)[O-])cc2o1 + hydrogen chloride, Cl → O=[N+]([O-])c1ccc2cc(CCl)oc2c1 + methane, C: ΔH 7.3 kcal/mol
  broken: C-C in CCc1cc2ccc([N+](=O)[O-])cc2o1 75.1, Cl-H in hydrogen chloride, Cl 103.0
  formed: C-Cl in O=[N+]([O-])c1ccc2cc(CCl)oc2c1 66.1, C-H in methane, C 104.7